**Electron affinities of radicals (calculated, isolated molecules, 298.15 K, from a machine-learned potential, ±2 kJ/mol)**

| radical | anion | electron affinity (kJ/mol) |
| --- | --- | --- |
| [CH2]C(=O)ON(C(=O)O)C(=O)OC | [CH2-]C(=O)ON(C(=O)O)C(=O)OC | 208.8 |
| COC(=O)N([S])C(=O)O | COC(=O)N([S-])C(=O)O | 276.2 |
| COCN(Cc1ccccc1)C([O])=O | COCN(Cc1ccccc1)C(=O)[O-] | 353.4 |
| CON(CC([O])=O)C(=O)O | CON(CC(=O)[O-])C(=O)O | 376.8 |
| COC(=O)N(Oc1ccccc1)C([O])=O | COC(=O)N(Oc1ccccc1)C(=O)[O-] | 397.8 |
| COC(=O)N(S)C([O])=O | COC(=O)N(S)C(=O)[O-] | 402.7 |
| COC(=O)N(OC(C)=O)C([O])=O | COC(=O)N(OC(C)=O)C(=O)[O-] | 409.9 |
| COC(=O)N(F)C([O])=O | COC(=O)N(F)C(=O)[O-] | 421.5 |
| COCN(C([O])=O)[N+](=O)[O-] | COCN(C(=O)[O-])[N+](=O)[O-] | 427.1 |
| COC(=O)N(OC(F)(F)F)C([O])=O | COC(=O)N(OC(F)(F)F)C(=O)[O-] | 429.6 |
| CON(CC(=O)O)C([O])=O | CON(CC(=O)O)C(=O)[O-] | 436.2 |